# Geometry, computed (isolated molecules, Å, at the energy minimum)

49
C14H28N2O3S2
C 1.1004 -1.2751 0.6328
H -1.9323 1.1416 -0.0636
H 0.0052 3.0638 -2.0711
H -0.1886 3.1592 4.1248
O -2.6285 -0.9343 1.4797
H 1.5308 2.9269 -2.9330
C -0.4210 2.6997 3.1666
H 2.4908 -0.4803 -1.8797
S -2.1892 -0.5433 -1.7300
C 0.9601 1.0915 -1.9611
H 1.5940 1.4798 0.5682
H 3.0913 -3.3813 1.0279
C 0.0729 0.6169 -0.7460
H 0.1056 2.3903 0.4751
H 0.3757 -0.4997 -3.3540
C -1.4196 0.9207 -0.9983
H -1.0721 -2.5890 -1.1881
N 0.4467 1.5473 2.9644
N 1.3582 -2.7130 0.6529
C 0.4345 0.5869 -3.3090
C -3.5760 -2.8896 0.0543
H 0.5745 -3.1618 1.1192
O 2.4486 -2.9266 1.5749
C 2.4102 0.6057 -1.8335
C 0.0562 0.7198 1.8222
H 1.5278 3.0559 -1.1792
H 1.5674 -0.5954 2.5973
H 0.4116 0.9682 3.7937
H -0.5534 0.9812 -3.5422
C 0.5085 1.3776 0.5266
H -4.1285 -3.2742 0.9091
H -4.1667 -2.1673 -0.4981
H 2.8859 0.9475 -0.9153
H -0.0211 -1.3383 2.4836
H -3.2444 -3.7112 -0.5750
H -0.2392 3.4466 2.3950
H 2.9878 1.0067 -2.6671
O -1.4408 -3.1114 1.4875
H 2.0576 -0.8264 0.3637
H -1.4890 2.4468 3.1492
C 0.1869 -0.9351 -0.5507
C 1.0020 2.6240 -2.0287
C 0.6751 -0.6717 1.9741
H -1.0331 0.6116 1.7943
S -2.1684 -2.0940 0.7719
H -1.5730 1.7523 -1.6827
H 0.7044 -1.3369 -1.4219
H 1.1162 0.9159 -4.0946
C -1.2022 -1.6286 -0.6862
SMILES: CN[C@@H]1C[C@@H](NO)[C@H]2[C@@H](S(C)(=O)=O)SC[C@@]2(C(C)(C)C)C1

49
C14H28N2O3S2
H 0.8242 0.1651 -2.5130
C 0.0823 1.8744 0.4792
C 1.0657 0.5993 -1.5424
H 4.2119 2.0095 -3.0018
H 2.1768 0.0248 3.3595
H -0.1657 -2.2879 -0.1070
H -3.7732 -1.2930 -0.3544
H 1.1467 -2.0301 1.7229
N -3.5738 -0.4673 -0.9075
S 2.8495 0.8250 -1.5709
H 2.5252 0.2202 1.6440
H 1.8662 1.5581 2.5716
H 0.7053 -1.7471 3.4001
C -0.1157 0.3611 0.7167
N 0.8049 -2.2200 -1.9716
H 1.0014 2.2332 0.9301
H 0.2997 -3.0128 -2.3533
C -4.4391 0.6270 -0.4962
H -2.2018 0.7720 1.0978
C 1.8225 0.4790 2.4334
H -1.9881 -2.1808 -1.5723
H -4.3022 0.9601 0.5393
H 2.6382 2.8322 -2.7825
C 3.1330 1.8814 -2.9547
H 2.7698 1.3912 -3.8539
O 3.2580 1.5105 -0.3783
C -1.6188 0.0036 0.5898
H -4.2596 1.4807 -1.1495
C 0.4181 -1.5398 2.3687
C 0.7026 -0.3695 -0.3917
H 2.6535 -2.2232 -1.5914
O 1.9395 -2.8255 -1.3408
S 0.2092 2.1594 -1.3047
H -0.0966 0.4081 4.2124
C 0.3971 -0.0203 2.1594
H -0.6012 1.6773 3.1035
H -0.5536 -2.0043 2.2058
H -1.5194 0.1695 3.2055
H -1.8177 -0.9325 1.1185
C -2.1477 -0.1687 -0.8379
H -0.7542 2.4641 0.8508
H 1.6344 -0.7341 0.0416
O 3.4464 -0.4534 -1.8722
H -1.2425 -0.9959 -2.6183
C -0.5175 0.5962 3.2240
H -5.4775 0.3261 -0.6197
H -2.0134 0.7700 -1.3733
C -1.3781 -1.2746 -1.5711
C -0.0247 -1.5983 -0.9442
SMILES: CN[C@@H]1C[C@@H](NO)[C@H]2[C@H](S(C)(=O)=O)SC[C@@]2(C(C)(C)C)C1